Calculated bond dissociation enthalpy by substituent (gas phase, 298.15 K, from a machine-learned potential, ±2 kJ/mol)

substituent	molecule	product	bond dissociation enthalpy (kJ/mol)
aminomethyl	CC(CN)CCBr	[CH3] + NC[CH]CCBr	370
dimethoxyphosphoryl	COP(=O)(OC)C(C)CCBr	COP(=O)([CH]CCBr)OC + [CH3]	366
methoxycarbonyl	COC(=O)C(C)CCBr	COC(=O)[CH]CCBr + [CH3]	352
carboxy	CC(CCBr)C(=O)O	[CH3] + O=C(O)[CH]CCBr	352
acetamido	CC(=O)NC(C)CCBr	CC(=O)N[CH]CCBr + [CH3]	350

substituent	molecule	product	bond dissociation enthalpy (kJ/mol)
methylsulfonyl	CS(=O)(=O)CCCCCBr	[CH2]CCCS(C)(=O)=O + [CH2]Br	377
H	CCCCCBr	[CH2]CCC + [CH2]Br	376
methylthio	CSCCCCCBr	[CH2]CCCSC + [CH2]Br	376
bromo	BrCCCCCBr	[CH2]Br + [CH2]CCCBr	375
benzyl	BrCCCCCCc1ccccc1	[CH2]Br + [CH2]CCCCc1ccccc1	378

substituent	molecule	product	bond dissociation enthalpy (kJ/mol)
phenyl	CC(=O)NCC(C)Cc1ccccc1	CC(=O)NC[CH]Cc1ccccc1 + [CH3]	376
carboxy	CC(=O)NCC(C)CC(=O)O	CC(=O)NC[CH]CC(=O)O + [CH3]	369
methylthio	CSCC(C)CNC(C)=O	CSC[CH]CNC(C)=O + [CH3]	370
bromo	CC(=O)NCC(C)CBr	CC(=O)NC[CH]CBr + [CH3]	364
amino	CC(=O)NCC(C)CN	CC(=O)NC[CH]CN + [CH3]	379